## Computed geometry and vibrations (gas phase, Å, at the energy minimum)

### CO[C@@H]1CC[C@@H](Cl)[C@H](C)CC[C@@H]1OC(F)(F)F, C11H18ClF3O2

35
C11H18ClF3O2
C 1.056 -3.024 1.599
O 0.233 -2.718 0.497
C -0.036 -1.330 0.361
C -1.357 -1.272 -0.394
C -1.820 0.058 -0.971
C -2.070 1.209 -0.011
Cl -3.366 0.732 1.156
C -0.877 1.761 0.774
C -1.236 3.119 1.370
C 0.391 1.878 -0.095
C 1.445 0.798 0.136
C 1.155 -0.630 -0.307
O 0.980 -0.679 -1.746
C 2.010 -1.162 -2.444
F 3.142 -0.467 -2.244
F 1.709 -1.094 -3.729
F 2.293 -2.432 -2.145
H 1.184 -4.103 1.611
H 2.043 -2.558 1.524
H 0.589 -2.705 2.536
H -0.147 -0.901 1.363
H -1.260 -1.976 -1.220
H -2.120 -1.670 0.273
H -1.116 0.402 -1.729
H -2.759 -0.129 -1.493
H -2.512 2.029 -0.580
H -0.675 1.076 1.599
H -2.150 3.066 1.958
H -0.433 3.478 2.013
H -1.381 3.852 0.574
H 0.871 2.830 0.139
H 0.137 1.934 -1.155
H 2.367 1.100 -0.361
H 1.670 0.751 1.206
H 2.037 -1.224 -0.064

Vibrational wavenumbers, cm⁻¹: 31, 47, 50, 67, 86, 117, 140, 151, 164, 201, 224, 243, 257, 280, 288, 307, 363, 382, 396, 402, 442, 449, 462, 491, 541, 560, 603, 634, 655, 702, 740, 777, 840, 847, 869, 889, 924, 964, 974, 988, 1019, 1028, 1058, 1102, 1120, 1121, 1135, 1150, 1171, 1182, 1183, 1188, 1203, 1218, 1245, 1265, 1274, 1278, 1287, 1318, 1330, 1342, 1350, 1364, 1387, 1392, 1397, 1409, 1413, 1419, 1428, 1448, 1481, 1483, 1486, 1493, 1503, 1507, 1511, 1514, 1517, 2993, 3011, 3026, 3030, 3043, 3049, 3051, 3059, 3065, 3071, 3080, 3083, 3089, 3105, 3106, 3118, 3130, 3143
Zero-point energy: 7.905 eV
Entropy at 298.15 K (vibrations below 60 cm^-1 counted as 60): 557.1 J/(mol K)
Rotational constants (GHz): 0.634, 0.259, 0.231

### CO[C@@H]1CC[C@@H](Cl)[C@H](C)CC[C@H]1OC(F)(F)F, C11H18ClF3O2

35
C11H18ClF3O2
C 1.959 -1.060 3.110
O 0.985 -0.303 2.426
C 0.570 -0.891 1.207
C 1.526 -0.551 0.075
C 1.505 0.934 -0.304
C 1.209 1.185 -1.771
Cl 2.660 0.693 -2.734
C -0.020 0.481 -2.353
C -0.370 1.107 -3.701
C -1.250 0.521 -1.429
C -1.431 -0.618 -0.411
C -0.851 -0.399 0.983
O -1.650 -1.138 1.944
C -2.527 -0.417 2.643
F -3.210 -1.233 3.428
F -3.403 0.236 1.858
F -1.952 0.514 3.408
H 2.880 -1.165 2.530
H 1.577 -2.055 3.351
H 2.183 -0.529 4.030
H 0.517 -1.981 1.325
H 1.287 -1.170 -0.791
H 2.528 -0.853 0.377
H 2.451 1.412 -0.060
H 0.751 1.465 0.279
H 1.121 2.258 -1.942
H 0.243 -0.566 -2.524
H -0.737 2.126 -3.558
H 0.496 1.144 -4.358
H -1.154 0.536 -4.197
H -2.120 0.482 -2.085
H -1.313 1.489 -0.922
H -1.062 -1.559 -0.826
H -2.501 -0.751 -0.263
H -0.898 0.657 1.252

Vibrational wavenumbers, cm⁻¹: 39, 43, 53, 65, 81, 100, 135, 149, 193, 211, 219, 245, 248, 254, 279, 304, 329, 347, 388, 401, 429, 448, 480, 499, 531, 560, 602, 636, 668, 684, 706, 778, 851, 857, 878, 895, 914, 955, 973, 1016, 1031, 1052, 1066, 1075, 1103, 1126, 1139, 1156, 1166, 1178, 1182, 1186, 1197, 1228, 1243, 1246, 1271, 1278, 1296, 1316, 1320, 1336, 1337, 1353, 1364, 1375, 1386, 1404, 1409, 1413, 1417, 1451, 1482, 1487, 1491, 1500, 1503, 1507, 1512, 1514, 1516, 2997, 3004, 3021, 3032, 3041, 3044, 3060, 3062, 3070, 3072, 3077, 3086, 3100, 3108, 3109, 3113, 3132, 3143
Zero-point energy: 7.893 eV
Entropy at 298.15 K (vibrations below 60 cm^-1 counted as 60): 561.5 J/(mol K)
Rotational constants (GHz): 0.698, 0.234, 0.189

### O=C(O)c1cccc(N[C@@H](C(F)F)[C@H]2CCC[C@@H]2F)c1, C14H16F3NO2

36
C14H16F3NO2
O 2.982 -1.149 -4.818
C 2.258 -0.660 -3.989
O 1.658 0.536 -4.171
C 1.927 -1.282 -2.682
C 2.480 -2.527 -2.396
C 2.195 -3.120 -1.173
C 1.367 -2.485 -0.258
C 0.813 -1.231 -0.539
N 0.045 -0.583 0.439
C -1.127 0.189 0.060
C -2.281 -0.746 -0.261
F -2.596 -1.497 0.833
F -3.390 -0.040 -0.594
C -1.467 1.236 1.116
C -1.726 0.741 2.548
C -1.366 1.956 3.402
C -0.087 2.453 2.733
C -0.351 2.288 1.244
F -0.807 3.495 0.704
C 1.104 -0.631 -1.765
H 1.944 0.843 -5.039
H 3.117 -3.003 -3.125
H 2.612 -4.087 -0.931
H 1.144 -2.961 0.689
H -0.152 -1.192 1.219
H -0.907 0.722 -0.864
H -2.051 -1.433 -1.075
H -2.350 1.777 0.775
H -1.055 -0.082 2.805
H -2.745 0.391 2.686
H -1.235 1.715 4.455
H -2.149 2.712 3.324
H 0.746 1.804 3.011
H 0.187 3.479 2.969
H 0.544 2.022 0.683
H 0.720 0.346 -2.014

Vibrational wavenumbers, cm⁻¹: 5, 24, 27, 50, 53, 66, 96, 119, 150, 167, 180, 226, 235, 247, 269, 366, 368, 386, 417, 423, 465, 504, 522, 535, 545, 571, 613, 630, 638, 646, 677, 698, 744, 772, 803, 823, 831, 881, 890, 900, 924, 934, 948, 960, 969, 997, 1003, 1013, 1030, 1046, 1094, 1108, 1113, 1118, 1133, 1167, 1182, 1186, 1200, 1205, 1217, 1255, 1279, 1293, 1309, 1322, 1327, 1339, 1344, 1353, 1356, 1364, 1392, 1393, 1400, 1412, 1417, 1469, 1478, 1495, 1511, 1515, 1554, 1642, 1656, 1800, 3042, 3050, 3056, 3075, 3089, 3091, 3098, 3114, 3123, 3127, 3169, 3199, 3221, 3224, 3572, 3780
Zero-point energy: 7.861 eV
Entropy at 298.15 K (vibrations below 60 cm^-1 counted as 60): 583.2 J/(mol K)
Rotational constants (GHz): 0.506, 0.180, 0.167

### CC(C)(C)[C@@]1(CC[C@@H]2CC[C@@](F)(S(C)(=O)=O)C2)CCCC[C@@H]1Br, C18H32BrFO2S

55
C18H32BrFO2S
C 1.148 2.479 -1.213
C 1.645 2.470 0.239
C 1.528 3.932 0.699
C 3.144 2.149 0.199
C 0.872 1.379 1.114
C 0.718 0.069 0.283
C -0.393 -0.075 -0.769
C -0.855 -1.520 -0.886
C 0.213 -2.497 -1.385
C -0.609 -3.721 -1.783
C -1.826 -3.112 -2.470
F -1.603 -3.051 -3.841
S -3.345 -4.066 -2.262
C -2.978 -5.595 -3.064
O -3.489 -4.300 -0.853
O -4.389 -3.415 -2.994
C -2.000 -1.703 -1.893
C 1.668 0.951 2.370
C 1.773 1.983 3.485
C 0.378 2.393 3.945
C -0.475 2.880 2.779
C -0.499 1.911 1.596
Br -1.684 0.423 2.196
H 1.589 3.332 -1.730
H 1.448 1.584 -1.752
H 0.065 2.578 -1.279
H 2.177 4.532 0.059
H 1.844 4.096 1.724
H 0.517 4.319 0.575
H 3.341 1.117 -0.089
H 3.626 2.335 1.159
H 3.623 2.794 -0.540
H 0.563 -0.729 1.010
H 1.683 -0.146 -0.182
H -0.058 0.247 -1.755
H -1.256 0.542 -0.517
H -1.200 -1.859 0.095
H 0.713 -2.079 -2.263
H 0.972 -2.726 -0.639
H -0.100 -4.419 -2.445
H -0.938 -4.251 -0.888
H -3.876 -6.200 -2.964
H -2.761 -5.398 -4.109
H -2.142 -6.073 -2.560
H -1.903 -1.010 -2.729
H -2.982 -1.552 -1.448
H 1.145 0.087 2.789
H 2.652 0.590 2.073
H 2.346 2.855 3.169
H 2.319 1.544 4.322
H -0.107 1.532 4.408
H 0.432 3.176 4.702
H -1.502 3.043 3.106
H -0.103 3.842 2.438
H -1.067 2.334 0.770

Vibrational wavenumbers, cm⁻¹: 8, 24, 33, 52, 63, 90, 92, 116, 142, 153, 174, 179, 190, 209, 213, 238, 247, 271, 285, 302, 307, 310, 324, 329, 340, 364, 380, 382, 396, 401, 416, 423, 430, 445, 453, 470, 488, 512, 522, 530, 552, 575, 627, 657, 686, 719, 759, 781, 808, 832, 842, 857, 862, 886, 900, 916, 918, 948, 951, 959, 962, 968, 972, 988, 994, 1004, 1024, 1040, 1042, 1052, 1064, 1074, 1088, 1100, 1109, 1125, 1133, 1156, 1159, 1178, 1188, 1200, 1214, 1219, 1237, 1244, 1249, 1264, 1276, 1282, 1294, 1298, 1310, 1315, 1332, 1345, 1348, 1351, 1358, 1369, 1374, 1381, 1388, 1393, 1398, 1399, 1403, 1406, 1421, 1434, 1459, 1466, 1475, 1479, 1482, 1486, 1487, 1494, 1497, 1498, 1504, 1506, 1510, 1513, 1521, 1529, 1537, 3026, 3031, 3032, 3036, 3037, 3039, 3040, 3043, 3048, 3056, 3063, 3064, 3065, 3073, 3076, 3080, 3091, 3096, 3098, 3099, 3101, 3104, 3108, 3108, 3118, 3122, 3126, 3136, 3140, 3156, 3170, 3184
Zero-point energy: 13.172 eV
Entropy at 298.15 K (vibrations below 60 cm^-1 counted as 60): 683.0 J/(mol K)
Rotational constants (GHz): 0.397, 0.094, 0.084

### CC(C)(C)[C@@]1(CC[C@@H]2CC[C@@](F)(S(C)(=O)=O)C2)CCCC[C@H]1Br, C18H32BrFO2S

55
C18H32BrFO2S
C 2.044 3.195 0.847
C 1.254 2.242 1.752
C 2.096 0.962 1.886
C 1.225 2.824 3.175
C -0.187 1.944 1.149
C -0.029 0.927 -0.030
C -0.087 -0.570 0.286
C 0.390 -1.409 -0.891
C -0.450 -1.285 -2.165
C -0.017 -2.505 -2.977
C 0.073 -3.606 -1.927
F -1.134 -4.291 -1.867
S 1.335 -4.852 -2.270
C 0.785 -5.589 -3.775
O 2.553 -4.135 -2.517
O 1.280 -5.841 -1.237
C 0.363 -2.916 -0.590
C -1.141 1.412 2.231
C -2.571 1.165 1.749
C -3.175 2.428 1.153
C -2.297 2.947 0.024
C -0.850 3.176 0.469
Br -0.936 4.830 1.563
H 3.066 3.275 1.218
H 1.620 4.197 0.834
H 2.101 2.830 -0.180
H 2.317 0.490 0.930
H 1.624 0.231 2.541
H 3.050 1.231 2.341
H 0.863 2.088 3.892
H 2.247 3.078 3.461
H 0.622 3.719 3.266
H 0.919 1.139 -0.529
H -0.790 1.115 -0.785
H -1.109 -0.870 0.524
H 0.516 -0.819 1.156
H 1.419 -1.126 -1.137
H -0.290 -0.351 -2.701
H -1.512 -1.357 -1.914
H -0.700 -2.787 -3.777
H 0.976 -2.336 -3.395
H 1.515 -6.362 -4.005
H -0.196 -6.024 -3.613
H 0.769 -4.837 -4.559
H -0.462 -3.168 0.078
H 1.283 -3.273 -0.130
H -1.189 2.145 3.037
H -0.728 0.499 2.665
H -3.173 0.818 2.589
H -2.597 0.372 0.999
H -4.179 2.232 0.776
H -3.264 3.194 1.926
H -2.686 3.881 -0.377
H -2.309 2.226 -0.796
H -0.243 3.497 -0.374

Vibrational wavenumbers, cm⁻¹: 8, 16, 32, 49, 63, 89, 114, 118, 139, 154, 163, 181, 192, 205, 212, 228, 245, 251, 260, 277, 285, 310, 314, 324, 337, 342, 357, 375, 385, 396, 410, 420, 433, 451, 457, 471, 484, 500, 524, 541, 556, 558, 613, 679, 688, 720, 768, 782, 808, 822, 835, 861, 862, 889, 910, 911, 922, 942, 952, 957, 961, 967, 972, 978, 993, 1007, 1033, 1042, 1045, 1055, 1062, 1065, 1078, 1094, 1109, 1122, 1136, 1154, 1167, 1179, 1188, 1199, 1211, 1226, 1237, 1247, 1254, 1268, 1278, 1281, 1295, 1300, 1310, 1314, 1322, 1336, 1349, 1352, 1358, 1366, 1371, 1380, 1390, 1392, 1395, 1399, 1403, 1405, 1412, 1434, 1459, 1466, 1475, 1482, 1482, 1484, 1490, 1494, 1498, 1501, 1504, 1506, 1513, 1513, 1518, 1529, 1536, 3014, 3032, 3034, 3035, 3038, 3041, 3041, 3043, 3045, 3050, 3059, 3064, 3065, 3066, 3078, 3088, 3093, 3096, 3097, 3100, 3105, 3106, 3107, 3110, 3122, 3122, 3127, 3129, 3130, 3170, 3175, 3184
Zero-point energy: 13.158 eV
Entropy at 298.15 K (vibrations below 60 cm^-1 counted as 60): 687.3 J/(mol K)
Rotational constants (GHz): 0.494, 0.072, 0.068

### CC(C)(C)[C@@]1(CC[C@@H]2CC[C@](F)(S(C)(=O)=O)C2)CCCC[C@H]1Br, C18H32BrFO2S

55
C18H32BrFO2S
C -0.709 3.519 0.318
C -1.600 2.587 1.155
C -2.040 3.439 2.357
C -2.860 2.279 0.332
C -0.815 1.272 1.571
C 0.177 0.843 0.449
C -0.368 0.372 -0.898
C 0.737 -0.135 -1.812
C 0.235 -0.607 -3.178
C 1.411 -1.396 -3.748
C 2.066 -2.044 -2.524
F 3.444 -1.877 -2.564
S 1.788 -3.829 -2.425
C 2.761 -4.481 -3.745
O 2.337 -4.300 -1.189
O 0.398 -4.035 -2.718
C 1.462 -1.380 -1.287
C 0.029 1.525 2.838
C 0.826 0.310 3.321
C -0.069 -0.912 3.509
C -0.934 -1.189 2.283
C -1.716 0.042 1.833
Br -3.117 0.313 3.212
H -0.478 3.118 -0.667
H 0.228 3.745 0.827
H -1.236 4.462 0.171
H -2.645 4.267 1.983
H -2.639 2.887 3.074
H -1.186 3.871 2.877
H -2.656 1.659 -0.538
H -3.621 1.785 0.934
H -3.284 3.218 -0.026
H 0.797 0.040 0.838
H 0.865 1.672 0.279
H -0.896 1.176 -1.410
H -1.090 -0.440 -0.764
H 1.473 0.663 -1.966
H -0.074 0.212 -3.826
H -0.620 -1.272 -3.035
H 1.117 -2.117 -4.508
H 2.156 -0.725 -4.176
H 3.806 -4.259 -3.553
H 2.585 -5.554 -3.726
H 2.427 -4.060 -4.688
H 0.730 -2.055 -0.833
H 2.245 -1.195 -0.556
H 0.708 2.362 2.655
H -0.638 1.829 3.644
H 1.301 0.562 4.270
H 1.639 0.079 2.631
H 0.534 -1.792 3.736
H -0.725 -0.745 4.365
H -0.313 -1.527 1.450
H -1.637 -1.995 2.491
H -2.318 -0.187 0.960

Vibrational wavenumbers, cm⁻¹: 11, 24, 31, 46, 68, 97, 100, 127, 132, 151, 166, 172, 187, 202, 218, 221, 239, 256, 269, 283, 304, 314, 320, 326, 332, 342, 347, 359, 370, 397, 408, 431, 440, 454, 463, 470, 501, 512, 522, 528, 555, 558, 600, 685, 690, 714, 761, 778, 813, 824, 843, 858, 859, 892, 903, 913, 920, 942, 950, 956, 962, 970, 977, 984, 997, 1006, 1033, 1037, 1044, 1052, 1058, 1074, 1091, 1099, 1113, 1120, 1140, 1153, 1172, 1182, 1187, 1195, 1211, 1232, 1235, 1245, 1257, 1266, 1269, 1282, 1290, 1299, 1318, 1327, 1332, 1342, 1346, 1354, 1359, 1366, 1370, 1376, 1385, 1393, 1394, 1398, 1402, 1404, 1414, 1434, 1458, 1465, 1469, 1480, 1480, 1482, 1492, 1496, 1498, 1501, 1503, 1507, 1517, 1519, 1521, 1526, 1536, 3007, 3024, 3032, 3034, 3040, 3041, 3041, 3042, 3044, 3045, 3048, 3064, 3065, 3069, 3073, 3086, 3089, 3094, 3097, 3101, 3106, 3110, 3113, 3120, 3128, 3128, 3131, 3135, 3138, 3162, 3172, 3189
Zero-point energy: 13.162 eV
Entropy at 298.15 K (vibrations below 60 cm^-1 counted as 60): 686.1 J/(mol K)
Rotational constants (GHz): 0.367, 0.091, 0.084